Isomers, computed (isolated molecules, 298.15 K)

C3H4Cl2 (±0.15 kcal/mol):

isomer: enthalpy above the lowest of these (kcal/mol)
Cl[C@H]1C[C@H]1Cl: 1.9
Cl[C@H]1C[C@@H]1Cl: 0.0

C14H14O3 (±0.3 kcal/mol):

COc1ccc(/C=C/OCc2ccco2)cc1: 0.7
COc1ccc(/C=C\OCc2ccco2)cc1: 0.0

C6H9FO2 (±0.19 kcal/mol):

CC/C(O)=C/C(=O)CF: 0.0
CC/C(O)=C\C(=O)CF: 9.4

C10H14N2O (±0.6 kcal/mol):

C/N=C(/CCO)Cc1ccncc1: 13.7
C/N=C(/CCO)c1ccc(N)cc1: 6.0
NCC[C@H](C=O)c1ccc(N)cc1: 0.0
C/N=C(\COC)Cc1ccncc1: 27.1
CN(C)[C@H](C=O)Cc1ccncc1: 19.1
C/N=C(\N)Cc1ccc(OC)cc1: 8.3